Reaction enthalpies from bond strengths (computed, isolated molecules, 298.15 K, bond dissociation enthalpies in kcal/mol, machine-learned potential, ±0.5 kcal/mol):

C#CCSCC(=O)O + ClCl (chlorine) -> C#CCSC(Cl)C(=O)O + Cl (hydrogen chloride)
Broken: C-H in C#CCSCC(=O)O 87.2, Cl-Cl in ClCl (chlorine) 57.8
Formed: C-Cl in C#CCSC(Cl)C(=O)O 65.7, H-Cl in Cl (hydrogen chloride) 103.0
ΔH = 145.0 - 168.7 = -23.7 kcal/mol

C#CCSCC(=O)OC + C (methane) -> COC (dimethyl ether) + C#CCSCC=O
Broken: O-C in C#CCSCC(=O)OC 99.1, C-H in C (methane) 104.7
Formed: O-C in COC (dimethyl ether) 83.5, C-H in C#CCSCC=O 89.2
ΔH = 203.8 - 172.7 = 31.1 kcal/mol